## Enthalpies of homolysis, calculated (isolated molecules, 298.15 K, ±0.5 kcal/mol)

### Cc1nc(CO)c[nH]1

bond: radicals formed | enthalpy of homolysis (kcal/mol)
- C-C: [CH3] (methyl radical) + OCc1c[nH][c]n1 | 110.2
- C-C: Cc1n[c]c[nH]1 + [CH2]O | 106.4
- C-O: [CH2]c1c[nH]c(C)n1 + [OH] (hydroxyl radical) | 83.2
- C-H: [CH2]c1nc(CO)c[nH]1 + [H] (hydrogen atom) | 90.1
- C-H: Cc1nc([CH]O)c[nH]1 + [H] (hydrogen atom) | 83.1
- O-H: Cc1nc(C[O])c[nH]1 + [H] (hydrogen atom) | 105.6
- C-H: Cc1nc(CO)[c][nH]1 + [H] (hydrogen atom) | 120.5
- N-H: CC1=NC(CO)=C[N]1 + [H] (hydrogen atom) | 91.1

### COCC(=O)CC=O

- C-O: [CH3] (methyl radical) + [O]CC(=O)CC=O | 83.5
- C-O: C[O] (methoxy radical) + [CH2]C(=O)CC=O | 79.1
- C-C: [CH2]OC + O=[C]CC=O | 80.7
- C-C: COC[C]=O + [CH2]C=O | 76.3
- C-C: [CH2]C(=O)COC + [CH]=O (formyl radical) | 76.3
- C-H: [CH2]OCC(=O)CC=O + [H] (hydrogen atom) | 97.4
- C-H: CO[CH]C(=O)CC=O + [H] (hydrogen atom) | 84.5
- C-H: COCC(=O)[CH]C=O + [H] (hydrogen atom) | 92.1
- C-H: COCC(=O)C[C]=O + [H] (hydrogen atom) | 89.2